A relaxed molecule: calculated positions (Å); atoms in no particular order

atom x y z
H1 -3.684 -1.415 -2.715
C2 -1.986 -0.540 -1.607
O3 3.040 0.130 2.225
C4 3.823 -0.540 0.037
N5 1.089 1.540 1.281
C6 -0.235 1.088 1.217
H7 4.638 -1.022 0.564
H8 4.207 0.183 -0.677
C9 2.941 0.146 1.031
H10 -1.188 -0.676 -2.321
H11 -5.181 -0.826 -0.632
C12 -1.805 0.048 -0.381
S13 -3.267 0.124 0.528
C14 -3.332 -0.935 -1.815
H15 1.464 1.441 2.222
C16 -4.128 -0.638 -0.750
H17 3.245 -1.283 -0.508
N18 -0.564 0.523 0.044
S19 -1.229 1.386 2.493
O20 1.965 0.851 0.382
H21 0.186 0.415 -0.621

SMILES: CC(=O)ONC(=S)Nc1cccs1